## Computed conformers of CCO[C@H]1N[C@H](C(=O)Nc2nccs2)CC[C@@H]1C (isolated molecules, atoms numbered as in the SMILES, hydrogens last, ±0.1 kcal/mol)

conformer: shape | energy above the lowest (kcal/mol)
1: C1-C2-O3-C4 172°; C2-O3-C4-N5 65°; N5-C6-C7-O8 157°; C6-C7-N9-C10 -176°; C7-N9-C10-N11 179°; O3 on C4 axial; C7 on C6 equatorial; C18 on C17 axial | 0.00
2: C1-C2-O3-C4 71°; C2-O3-C4-N5 61°; N5-C6-C7-O8 37°; C6-C7-N9-C10 -177°; C7-N9-C10-N11 180°; O3 on C4 axial; C7 on C6 equatorial; C18 on C17 axial | 2.96
3: C1-C2-O3-C4 173°; C2-O3-C4-N5 69°; N5-C6-C7-O8 -166°; C6-C7-N9-C10 -179°; C7-N9-C10-N11 179° | 3.38
4: C1-C2-O3-C4 -121°; C2-O3-C4-N5 64°; N5-C6-C7-O8 -159°; C6-C7-N9-C10 178°; C7-N9-C10-N11 180° | 4.69
5: C1-C2-O3-C4 120°; C2-O3-C4-N5 164°; N5-C6-C7-O8 35°; C6-C7-N9-C10 -177°; C7-N9-C10-N11 180°; O3 on C4 axial; C7 on C6 equatorial; C18 on C17 axial | 4.82